**Bond dissociation enthalpies (calculated, isolated molecules, 298.15 K, ±0.02 eV)**

NCc1ccncc1S

bond	radicals formed	bond dissociation enthalpy (eV)
C-N	[NH2] (amino radical) + [CH2]c1ccncc1S	3.258
C-C	[CH2]N + Sc1[c]ccnc1	4.232
C-S	NCc1[c]cncc1 + [SH] (sulfanyl radical)	3.884
N-H	[NH]Cc1ccncc1S + [H] (hydrogen atom)	4.401
C-H	N[CH]c1ccncc1S + [H] (hydrogen atom)	3.493
C-H	NCc1[c]cncc1S + [H] (hydrogen atom)	4.885
C-H	NCc1c[c]ncc1S + [H] (hydrogen atom)	4.673
C-H	NCc1ccn[c]c1S + [H] (hydrogen atom)	4.679
S-H	NCc1ccncc1[S] + [H] (hydrogen atom)	3.540

NCc1ccncc1[N+](=O)[O-]

bond	radicals formed	bond dissociation enthalpy (eV)
C-N	[NH2] (amino radical) + [CH2]c1ccncc1[N+](=O)[O-]	3.275
C-C	[CH2]N + O=[N+]([O-])c1[c]ccnc1	4.222
N-H	[NH]Cc1ccncc1[N+](=O)[O-] + [H] (hydrogen atom)	4.332
C-H	N[CH]c1ccncc1[N+](=O)[O-] + [H] (hydrogen atom)	3.385
C-H	NCc1[c]cncc1[N+](=O)[O-] + [H] (hydrogen atom)	4.930
C-H	NCc1c[c]ncc1[N+](=O)[O-] + [H] (hydrogen atom)	4.698
C-H	NCc1ccn[c]c1[N+](=O)[O-] + [H] (hydrogen atom)	4.735
C-N	NCc1[c]cncc1 + O=[N+][O-]	3.060

NCc1cnccc1-c1ccccc1

bond	radicals formed	bond dissociation enthalpy (eV)
C-N	[NH2] (amino radical) + [CH2]c1cnccc1-c1ccccc1	3.188
C-C	[CH2]N + [c]1cnccc1-c1ccccc1	4.119
C-C	NCc1[c]ccnc1 + [c]1ccccc1 (phenyl radical)	5.065
N-H	[NH]Cc1cnccc1-c1ccccc1 + [H] (hydrogen atom)	4.358
C-H	N[CH]c1cnccc1-c1ccccc1 + [H] (hydrogen atom)	3.500
C-H	NCc1[c]nccc1-c1ccccc1 + [H] (hydrogen atom)	4.623
C-H	NCc1cn[c]cc1-c1ccccc1 + [H] (hydrogen atom)	4.666
C-H	NCc1cnc[c]c1-c1ccccc1 + [H] (hydrogen atom)	4.905
C-H	NCc1cnccc1-c1[c]cccc1 + [H] (hydrogen atom)	4.886
C-H	NCc1cnccc1-c1c[c]ccc1 + [H] (hydrogen atom)	4.883
C-H	NCc1cnccc1-c1cc[c]cc1 + [H] (hydrogen atom)	4.891

NCc1cnccc1Br

bond	radicals formed	bond dissociation enthalpy (eV)
C-N	[NH2] (amino radical) + [CH2]c1cnccc1Br	3.204
C-C	[CH2]N + Brc1[c]cncc1	4.254
C-Br	NCc1[c]ccnc1 + [Br] (bromine atom)	3.553
N-H	[NH]Cc1cnccc1Br + [H] (hydrogen atom)	4.361
C-H	N[CH]c1cnccc1Br + [H] (hydrogen atom)	3.490
C-H	NCc1[c]nccc1Br + [H] (hydrogen atom)	4.645
C-H	NCc1cn[c]cc1Br + [H] (hydrogen atom)	4.670
C-H	NCc1cnc[c]c1Br + [H] (hydrogen atom)	4.951

NCc1cnccc1C(F)(F)F

bond	radicals formed	bond dissociation enthalpy (eV)
C-N	[NH2] (amino radical) + [CH2]c1cnccc1C(F)(F)F	3.172
C-C	[CH2]N + FC(F)(F)c1[c]cncc1	4.194
C-C	NCc1[c]ccnc1 + F[C](F)F	4.668
C-F	NCc1cnccc1[C](F)F + [F] (fluorine atom)	5.150
N-H	[NH]Cc1cnccc1C(F)(F)F + [H] (hydrogen atom)	4.395
C-H	N[CH]c1cnccc1C(F)(F)F + [H] (hydrogen atom)	3.443
C-H	NCc1[c]nccc1C(F)(F)F + [H] (hydrogen atom)	4.659
C-H	NCc1cn[c]cc1C(F)(F)F + [H] (hydrogen atom)	4.693
C-H	NCc1cnc[c]c1C(F)(F)F + [H] (hydrogen atom)	4.957

NCc1cnccc1C(N)=O

bond	radicals formed	bond dissociation enthalpy (eV)
C-N	[NH2] (amino radical) + [CH2]c1cnccc1C(N)=O	3.354
C-C	[CH2]N + NC(=O)c1[c]cncc1	4.212
C-C	NCc1[c]ccnc1 + N[C]=O	4.416
C-N	NCc1cnccc1[C]=O + [NH2] (amino radical)	4.422
N-H	[NH]Cc1cnccc1C(N)=O + [H] (hydrogen atom)	4.432
C-H	N[CH]c1cnccc1C(N)=O + [H] (hydrogen atom)	3.459
C-H	NCc1[c]nccc1C(N)=O + [H] (hydrogen atom)	4.630
C-H	NCc1cn[c]cc1C(N)=O + [H] (hydrogen atom)	4.686
C-H	NCc1cnc[c]c1C(N)=O + [H] (hydrogen atom)	4.952
N-H	[NH]C(=O)c1ccncc1CN + [H] (hydrogen atom)	4.967

NCc1cnccc1C1CC1

bond	radicals formed	bond dissociation enthalpy (eV)
C-N	[NH2] (amino radical) + [CH2]c1cnccc1C1CC1	3.145
C-C	[CH2]N + [c]1cnccc1C1CC1	4.060
C-C	NCc1[c]ccnc1 + [CH]1CC1	4.823
N-H	[NH]Cc1cnccc1C1CC1 + [H] (hydrogen atom)	4.305
C-H	N[CH]c1cnccc1C1CC1 + [H] (hydrogen atom)	3.455
C-H	NCc1[c]nccc1C1CC1 + [H] (hydrogen atom)	4.601
C-H	NCc1cn[c]cc1C1CC1 + [H] (hydrogen atom)	4.609
C-H	NCc1cnc[c]c1C1CC1 + [H] (hydrogen atom)	4.818
C-H	NCc1cnccc1[C]1CC1 + [H] (hydrogen atom)	4.189
C-H	NCc1cnccc1C1[CH]C1 + [H] (hydrogen atom)	4.656

NCc1cnccc1C=O

bond	radicals formed	bond dissociation enthalpy (eV)
C-N	[NH2] (amino radical) + [CH2]c1cnccc1C=O	3.138
C-C	[CH2]N + O=Cc1[c]cncc1	4.232
C-C	NCc1[c]ccnc1 + [CH]=O (formyl radical)	4.159
N-H	[NH]Cc1cnccc1C=O + [H] (hydrogen atom)	4.334
C-H	N[CH]c1cnccc1C=O + [H] (hydrogen atom)	3.325
C-H	NCc1[c]nccc1C=O + [H] (hydrogen atom)	4.650
C-H	NCc1cn[c]cc1C=O + [H] (hydrogen atom)	4.680
C-H	NCc1cnc[c]c1C=O + [H] (hydrogen atom)	4.894
C-H	NCc1cnccc1[C]=O + [H] (hydrogen atom)	3.923